**Tautomers (computed, gas phase, 298.15 K, ±0.6 kcal/mol)**

tautomer A	tautomer B	ΔH (A to B) (kcal/mol)	ΔG (A to B) (kcal/mol)	B at equilibrium (%)
C=CC1=CC(=C(O)O)N=N1	C=Cc1cc(C(=O)O)[nH]n1	-31.6	-32.0	>99
C=CC1=CC(C(=O)O)N=N1	C=Cc1cc(C(=O)O)[nH]n1	-31.5	-31.5	>99
C=Cc1cc(C(=O)O)n[nH]1	C=Cc1cc(C(=O)O)[nH]n1	-1.8	-1.8	95
CC=C1C=C(C(=O)O)N=N1	C=Cc1cc(C(=O)O)[nH]n1	-22.6	-22.5	>99
C=C(O)Nc1nc(Cc2ccccc2)co1	CC(=O)Nc1nc(Cc2ccccc2)co1	-18.3	-18.6	>99
CC(O)=Nc1nc(Cc2ccccc2)co1	CC(=O)Nc1nc(Cc2ccccc2)co1	-1.4	-2.1	97
C=C(O)N=c1[nH]c(Cc2ccccc2)co1	CC(=O)Nc1nc(Cc2ccccc2)co1	-28.1	-28.5	>99
CC(=O)N=c1[nH]c(Cc2ccccc2)co1	CC(=O)Nc1nc(Cc2ccccc2)co1	-2.9	-3.0	>99